A relaxed molecule: computed positions (bohr); atoms in the order of the SMILES, hydrogens last

atom  x (bohr)  y (bohr)  z (bohr)
C1    -4.057    -2.122    0.321
C2    -2.264    -0.333    0.107
C3    0.361     -1.000    0.069
C4    2.588     -1.508    0.030
C5    5.265     -2.159    -0.006
C6    -2.937    2.339     -0.093
C7    -1.227    4.164     -0.303
F8    -1.924    6.593     -0.479
H9    -3.560    -4.093    0.468
H10   -6.033    -1.610    0.347
H11   5.819     -3.046    1.766
H12   5.670     -3.473    -1.535
H13   6.422     -0.482    -0.276
H14   -4.921    2.829     -0.065
H15   0.796     3.902     -0.350

Bonds of each atom but hydrogen, with their lengths:
C1: C2 2.542, H9 2.038, H10 2.041
C2: C1 2.542, C3 2.709, C6 2.763
C3: C2 2.709, C4 2.285
C4: C3 2.285, C5 2.755
C5: C4 2.755, H11 2.058, H12 2.056, H13 2.055
C6: C2 2.763, C7 2.510, H14 2.044
C7: C6 2.510, F8 2.533, H15 2.040
F8: C7 2.533

Double bonds: C1=C2, C6=C7
Triple bond: C3#C4

C6=C7 E: C2 and F8 on opposite sides

SMILES: C=C(C#CC)/C=C/F